**Tautomers, calculated (gas phase, 298.15 K, machine-learned potential, ±2 kJ/mol)**

{"tautomer_a": "CC(=O)C(CCC=O)CS(C)(=O)=O", "tautomer_b": "C=C(O)C(CC=CO)CS(C)(=O)=O", "delta_h_a_to_b_kj_per_mol": 75, "delta_g_a_to_b_kj_per_mol": 82, "b_at_equilibrium": "<1"}
{"tautomer_a": "CC(=O)C(CCC=O)CS(C)(=O)=O", "tautomer_b": "CC(O)=C(CC=CO)CS(C)(=O)=O", "delta_h_a_to_b_kj_per_mol": 60, "delta_g_a_to_b_kj_per_mol": 64, "b_at_equilibrium": "<1"}
{"tautomer_a": "CC(=O)C(CCC=O)CS(C)(=O)=O", "tautomer_b": "C=C(O)C(CCC=O)CS(C)(=O)=O", "delta_h_a_to_b_kj_per_mol": 46, "delta_g_a_to_b_kj_per_mol": 51, "b_at_equilibrium": "<1"}
{"tautomer_a": "CC(=O)C(CCC=O)CS(C)(=O)=O", "tautomer_b": "CC(O)=C(CCC=O)CS(C)(=O)=O", "delta_h_a_to_b_kj_per_mol": 26, "delta_g_a_to_b_kj_per_mol": 30, "b_at_equilibrium": "<1"}